Geometry, computed (gas phase, Å, at the energy minimum)

23
C8H12O3
C -0.856 -0.259 2.250
H 2.023 2.231 -2.190
C 0.162 0.396 0.064
O -1.324 -2.711 0.445
C 1.416 1.365 -1.927
H -0.125 -1.902 3.387
C 0.384 1.110 -3.017
H 0.655 -1.711 1.799
H -0.702 -2.055 0.073
H 0.865 0.962 -3.982
H -0.205 0.221 -2.798
H -0.298 1.956 -3.110
H 2.091 0.512 -1.850
C -1.266 -2.667 1.779
C -0.669 0.629 1.263
O 0.364 -0.725 -0.385
H 1.515 1.992 0.150
C -0.285 -1.642 2.345
H -1.483 0.044 3.080
C 0.780 1.617 -0.570
O -1.945 -3.373 2.471
H 0.011 2.393 -0.632
H -1.109 1.614 1.356

Structure: CCCC(=O)/C=C\CC(=O)O

26
C9H14O3
H 1.577 -0.342 -1.076
C -1.019 -0.826 2.635
O 1.804 0.649 -3.414
C -0.613 0.111 3.760
C -0.361 -0.515 1.308
H 2.880 1.395 -4.945
H -1.616 -2.034 0.346
H 2.320 -0.282 -5.197
H -0.939 -0.317 4.709
C 0.619 -0.157 -1.563
H -0.763 -1.864 2.871
H 0.475 0.173 3.791
C 0.817 -0.184 -3.056
H 1.174 1.059 -5.350
H -0.869 1.961 2.668
H -0.901 2.156 4.418
C -0.851 -1.293 0.148
H -0.853 -1.743 -1.891
C -1.203 1.506 3.598
O 0.529 0.311 1.207
H -2.293 1.466 3.588
H 0.365 0.862 -1.266
C 2.056 0.703 -4.823
C -0.420 -1.130 -1.111
H -2.104 -0.817 2.487
O 0.189 -0.846 -3.843

Structure: CCCC(=O)/C=C\CC(=O)OC

27
C10H16O
H 2.822 3.234 -0.968
H -1.345 -3.807 -1.732
O 0.449 -1.083 0.384
C -0.511 -3.793 -1.029
H -0.152 -3.497 1.070
H 1.399 4.159 1.630
C 1.391 2.281 0.428
C -0.761 -0.955 0.343
H 1.458 1.675 1.321
C -1.430 0.361 0.200
H 0.204 -3.042 -1.361
H -1.475 2.370 -0.299
H 0.768 4.351 -0.066
H 1.010 0.713 -0.971
H -0.022 -4.764 -1.074
C 1.364 3.770 0.624
C -0.997 -3.488 0.381
H 3.461 3.032 0.725
H -1.689 -4.266 0.708
H -2.483 0.384 0.455
H -2.201 -2.025 1.439
H 0.594 2.336 -1.543
C 2.598 3.099 0.080
C -1.694 -2.142 0.475
C -0.852 1.483 -0.252
C 0.571 1.664 -0.681
H -2.478 -2.050 -0.283

Structure: CCCC(=O)/C=C\CC1CC1

22
C8H12O2
H -1.908 -2.546 -1.479
H 0.435 4.669 1.749
H -0.503 -3.264 -0.707
H -1.464 -1.219 0.471
H 1.488 2.482 2.284
H -0.420 -1.366 -3.108
O 1.468 -1.897 0.218
H -0.178 -3.110 -3.176
H -0.137 2.517 2.925
C 0.128 3.739 1.241
C 0.945 0.222 1.037
H 0.993 -2.096 -2.339
C 0.629 -1.018 0.289
C -0.738 -1.167 -0.346
C -0.853 -2.386 -1.249
H -0.971 -0.255 -0.901
C -0.067 -2.230 -2.543
C 0.436 2.467 1.992
O -0.425 3.777 0.171
C 0.095 1.234 1.225
H -0.901 1.196 0.802
H 1.949 0.252 1.444

Structure: CCCC(=O)/C=C/CC=O

25
C8H15NO
H -1.343 -0.737 -3.309
C -0.474 2.918 2.799
H -1.529 2.756 3.023
H -0.117 3.722 3.442
C -0.414 -0.357 -0.231
C -0.154 0.497 2.147
H -0.100 -2.714 -3.969
H 1.380 1.828 2.807
H -1.462 -1.969 -2.043
N 1.011 -2.901 -2.226
H 1.451 -2.323 -1.522
C 0.184 0.655 0.681
H -1.238 0.366 2.231
H 0.366 0.524 -1.938
H 0.258 1.340 4.066
H -0.389 3.250 1.767
O 0.912 1.539 0.275
C 0.328 1.642 3.021
C -0.240 -0.292 -1.555
H 0.281 -0.457 2.463
C 0.335 -2.063 -3.211
H 1.745 -3.441 -2.664
H 1.003 -1.362 -3.727
H -1.009 -1.147 0.211
C -0.785 -1.273 -2.538

Structure: CCCC(=O)/C=C/CCN

25
C8H15NO
H -2.908 2.096 1.809
H 3.405 0.321 -1.705
H -0.674 2.269 1.112
H 4.251 -0.695 -0.542
C 2.364 -1.516 -1.223
C 0.983 -1.061 -1.666
H 2.259 -2.183 -0.369
H -3.067 0.822 -0.674
H -3.389 -0.305 1.438
C -2.180 1.340 2.110
C -1.143 0.120 -0.965
H 0.421 -1.882 -2.123
H 2.841 0.228 -0.035
C -2.377 0.068 1.263
H 2.819 -2.092 -2.030
H -0.160 1.221 2.219
N -0.855 1.937 2.051
H -1.666 -0.686 1.591
C 0.121 -0.531 -0.538
C 3.268 -0.347 -0.854
H -2.398 1.090 3.148
H -1.201 0.380 -2.016
H 1.053 -0.288 -2.437
C -2.216 0.351 -0.192
O 0.449 -0.657 0.628

Structure: CCCC(=O)/C=C\CCN